**Geometry, computed (isolated molecules, Å, at the energy minimum)**

CC(=O)/C=C/[C@H]1C[C@@H]1O, C7H10O2

19
CC(=O)/C=C/[C@H]1C[C@@H]1O C7H10O2
C -2.8759 1.1156 -0.6765
H 2.1699 0.2229 -0.6515
O 3.3890 0.1718 1.0663
H -0.9681 0.7199 1.0266
C 1.7207 -1.5342 0.6024
C -0.3217 0.0750 0.4431
C -1.9323 0.2262 -1.4497
H -0.0906 -0.8962 -1.4297
C 0.9293 -0.3369 1.0972
H 0.9983 -0.1490 2.1583
O -2.1829 -0.1056 -2.5942
C -0.6938 -0.2493 -0.8044
H 2.2319 -2.1082 1.3596
H 3.3934 1.1245 1.1790
H -3.2624 0.5908 0.1969
C 2.2462 -0.1783 0.3528
H -3.6995 1.3946 -1.3254
H 1.3145 -2.0959 -0.2248
H -2.3661 2.0121 -0.3260

Rotational constants (GHz): 4.336, 0.670, 0.639

CC(C)c1ccc(NC[Si](C)(C)C)cc1, C13H23NSi

38
CC(C)c1ccc(NC[Si](C)(C)C)cc1 C13H23NSi
H 3.3841 -3.9373 0.5699
H -3.1361 4.4610 1.1572
C 0.3156 -5.2618 -0.3491
N -0.3503 1.1203 0.4299
Si -1.1153 3.7392 -0.0704
C 1.1324 -1.8757 -1.1788
C 0.3449 -2.4545 0.9924
H 1.9108 -4.3017 -1.3955
C -0.1001 -1.1585 1.1816
C 2.5449 -4.6301 0.6171
C -0.4824 2.0666 -0.6626
C 0.9765 -2.8430 -0.1946
H 2.1450 -4.6029 1.6317
H -2.1265 4.3824 -2.2444
H 0.3485 3.8550 1.9190
H -1.0954 1.1629 1.1056
H -0.4563 4.9385 -2.1349
H 0.8187 0.1503 -1.8039
H -0.5748 -0.8804 2.1150
H -2.6076 2.8932 1.7427
C 0.1477 4.5058 1.0673
H -3.4757 3.0140 0.2106
C 0.6824 -0.5665 -1.0079
H 0.5040 2.2377 -1.1061
H 2.9169 -5.6385 0.4324
C -1.3831 4.8135 -1.5729
C 1.4658 -4.2574 -0.3979
H 0.2001 -3.1758 1.7871
H -0.4515 -5.0155 -1.0823
H 0.6756 -6.2715 -0.5494
C 0.0643 -0.1880 0.1828
H 1.0920 4.6720 0.5474
H 1.6144 -2.1438 -2.1112
H -0.1976 5.4673 1.4501
H -1.7306 5.8064 -1.2840
C -2.7300 3.4984 0.8425
H -0.1515 -5.2631 0.6367
H -1.1198 1.6817 -1.4732

Rotational constants (GHz): 1.595, 0.174, 0.171

C=COC(=O)Cc1ccc(N)cc1, C10H11NO2

24
C=COC(=O)Cc1ccc(N)cc1 C10H11NO2
C -1.5906 -1.2972 -1.2573
H -1.8500 -1.4775 -2.2925
H 1.7153 -1.4598 1.8139
C 1.9497 0.4876 1.0567
C -2.2467 -0.8982 1.0178
H -3.0206 -0.7657 1.7630
N -3.9460 -1.2238 -0.6832
H 2.1863 -1.3992 0.1031
H 3.0011 4.0862 -1.2730
H -4.1273 -1.0069 -1.6489
C -0.2568 -1.2520 -0.8748
H -4.5813 -0.7354 -0.0746
O 1.9902 1.0693 2.1060
C 2.7639 3.0352 -1.2841
O 2.2215 1.0662 -0.1444
C 1.5527 -0.9518 0.8663
C 0.1031 -1.0356 0.4522
H 0.5142 -1.3857 -1.6223
C 2.5228 2.4133 -0.1382
H -0.6535 -0.6762 2.4268
H 2.5395 2.8697 0.8386
H 2.7272 2.5126 -2.2276
C -0.9116 -0.8566 1.3911
C -2.6032 -1.1182 -0.3145

Rotational constants (GHz): 1.528, 0.412, 0.372

COC(C[C@H]1CO1)(OC)c1ccc(C#N)cc1, C13H15NO3

32
COC(C[C@H]1CO1)(OC)c1ccc(C#N)cc1 C13H15NO3
H -0.8427 1.5617 -3.4824
C 1.9743 1.5938 1.4764
O 1.3684 0.3161 1.6155
C -2.4298 -2.6881 1.1967
H 2.2459 -0.8781 -0.4944
H 2.7059 -0.7702 -2.9269
C -1.1736 1.1790 2.5529
C 1.8304 -0.2927 -2.5120
H -1.2949 1.4458 -1.0434
O -0.7689 1.1317 1.1891
H -1.7165 2.1124 2.6674
H -0.3096 1.1778 3.2177
H -3.0986 -3.2627 0.5697
O -2.7761 -1.3083 1.3406
C -0.4269 0.9599 -1.4609
C -0.1731 1.0263 -2.8252
C -1.5952 -1.6457 0.6039
H -0.3502 -1.3627 2.3099
H 2.2879 1.7766 0.4473
C 0.1783 0.1500 0.8772
N 1.4477 0.5344 -5.8946
C 1.5660 -0.3558 -1.1535
H 1.2956 2.3885 1.7848
H -1.6908 -1.4732 -0.4628
C -0.2839 -1.2685 1.2260
H -1.8332 0.3472 2.7927
C 0.4406 0.2713 -0.6177
H 2.8457 1.5845 2.1236
C 1.2263 0.4747 -4.7594
H 0.4921 -1.9561 0.8866
C 0.9563 0.4013 -3.3524
H -2.0971 -3.1708 2.1076

Rotational constants (GHz): 0.770, 0.292, 0.249

CC(=O)/C=C/C(=O)CC(=O)O, C7H8O4

19
CC(=O)/C=C/C(=O)CC(=O)O C7H8O4
O -2.7419 -0.0241 -0.7529
H 0.1038 -4.1445 0.5213
H 1.4665 2.2998 -1.8299
O 2.7162 1.4277 0.8536
O -0.4534 -3.5031 0.9806
C 1.6023 2.6994 -0.8253
C -0.6489 -2.4827 0.1261
C -1.5430 -1.4330 0.7330
C -1.6952 -0.2310 -0.1758
H -0.7480 1.4972 -1.0579
C -0.5613 0.7060 -0.3438
H -1.1454 -1.1558 1.7093
O -0.1722 -2.4418 -0.9752
C 0.5951 0.6231 0.3251
H 2.5058 3.2985 -0.7878
H 0.7377 3.3224 -0.5982
C 1.7225 1.5780 0.1707
H -2.5281 -1.8692 0.8869
H 0.7873 -0.1669 1.0403

Rotational constants (GHz): 1.617, 0.623, 0.500